## Reaction enthalpies from bond strengths, calculated (gas phase, 298.15 K, bond dissociation enthalpies in kJ/mol, machine-learned potential, ±2 kJ/mol)

Cc1ccc(S)s1 + hydrogen peroxide, OO → Oc1ccc(S)s1 + methanol, CO
Broken: C-C in Cc1ccc(S)s1 450, O-O in hydrogen peroxide, OO 210
Formed: C-O in Oc1ccc(S)s1 461, C-O in methanol, CO 384
ΔH = 660 - 845 = -185 kJ/mol